Conformers of CSc1cc(C(F)(F)F)nc(CO)n1 (calculated, isolated molecules, atoms numbered as in the SMILES, hydrogens last, ±0.4 kJ/mol)

{"conformer": "1", "shape": "C1-S2-C3-C4 179°; C4-C5-C6-F7 122°; N10-C11-C12-O13 1°; C11-C12-O13-H21 -1°; hydrogen bond O13-H···N10 2.03 Å", "relative_energy_kj_per_mol": 0.00}
{"conformer": "2", "shape": "C1-S2-C3-C4 180°; C4-C5-C6-F7 -120°; N10-C11-C12-O13 179°; C11-C12-O13-H21 1°; hydrogen bond O13-H···N14 2.02 Å", "relative_energy_kj_per_mol": 2.41}
{"conformer": "3", "shape": "C1-S2-C3-C4 179°; C4-C5-C6-F7 -117°; N10-C11-C12-O13 -112°; C11-C12-O13-H21 -180°", "relative_energy_kj_per_mol": 20.00}